Distorted molecules, calculated positions (Å), relaxed positions (Å), forces (eV/Å, ±0.009) and work on the way back, half of force times distance (eV). Atoms in the order of the SMILES, hydrogens last

## C=C/C=C(\O)C(=O)Br

Positions:
C1 -1.707 -1.767 -1.041
C2 -0.499 -1.222 -0.607
C3 -0.362 0.084 0.022
C4 0.716 0.538 0.379
O5 1.914 -0.033 0.121
C6 0.904 1.813 0.994
O7 1.982 2.266 1.336
Br8 -0.716 2.794 1.518
H9 -2.611 -1.266 -0.766
H10 -1.783 -2.800 -1.532
H11 0.410 -1.735 -0.908
H12 -1.299 0.519 0.183
H13 2.624 0.517 0.432

Relaxed positions:
C1 -1.680 -1.768 -1.022
C2 -0.499 -1.231 -0.684
C3 -0.391 0.036 0.001
C4 0.790 0.583 0.347
O5 1.965 -0.032 0.072
C6 0.958 1.868 1.046
O7 2.037 2.301 1.328
Br8 -0.635 2.856 1.502
H9 -2.610 -1.267 -0.792
H10 -1.737 -2.717 -1.534
H11 0.422 -1.745 -0.921
H12 -1.291 0.576 0.251
H13 2.671 0.537 0.405

Forces:
C1 2.215 -0.593 0.654
C2 -1.393 -1.317 -1.843
C3 -7.589 -5.474 -2.978
C4 8.040 3.481 1.755
O5 -0.220 -1.482 -0.577
C6 1.075 2.479 2.251
O7 -1.567 -0.720 -0.864
Br8 0.319 -0.108 -0.221
H9 -0.545 0.138 -0.099
H10 0.274 1.873 0.760
H11 -0.055 0.014 0.301
H12 -0.818 1.143 0.494
H13 0.264 0.565 0.368

Work:
C1 0.036
C2 0.077
C3 0.273
C4 0.348
O5 0.008
C6 0.156
O7 -0.052
Br8 0.011
H9 0.001
H10 0.083
H11 -0.002
H12 0.046
H13 0.007

Sum of the work: 0.991 eV. Energy above the relaxed shape: 0.942 eV

## C=C[C@@H](N/C=C\CC(C)=O)[S@@](C)=O

Positions:
C1 0.327 -3.735 1.539
C2 0.464 -2.403 1.335
C3 -0.686 -1.513 0.940
N4 -0.444 -0.235 0.936
C5 -1.498 0.704 0.811
C6 -1.275 2.060 0.653
C7 0.016 2.690 0.708
C8 1.020 2.404 -0.418
C9 0.767 3.229 -1.667
O10 1.558 1.396 -0.429
S11 -1.072 -1.925 -1.007
C12 0.486 -1.618 -1.761
O13 -1.392 -3.388 -1.121
H14 1.049 -4.277 1.901
H15 -0.592 -4.135 1.463
H16 1.482 -2.038 1.328
H17 -1.640 -1.788 1.303
H18 0.525 0.026 0.897
H19 -2.451 0.278 0.795
H20 -2.060 2.726 0.563
H21 0.711 2.347 1.618
H22 0.091 3.871 0.942
H23 1.206 2.920 -2.592
H24 -0.256 3.529 -1.820
H25 1.062 4.239 -1.623
H26 0.584 -1.937 -2.698
H27 0.935 -0.722 -1.521
H28 1.140 -2.611 -1.180

Relaxed positions:
C1 0.269 -3.712 1.585
C2 0.427 -2.422 1.290
C3 -0.680 -1.563 0.794
N4 -0.420 -0.170 0.979
C5 -1.424 0.757 0.780
C6 -1.244 2.086 0.701
C7 0.118 2.726 0.799
C8 0.897 2.379 -0.450
C9 0.736 3.283 -1.639
O10 1.583 1.373 -0.496
S11 -1.069 -1.938 -1.008
C12 0.591 -1.768 -1.668
O13 -1.412 -3.380 -1.080
H14 1.108 -4.318 1.891
H15 -0.699 -4.187 1.511
H16 1.405 -1.960 1.344
H17 -1.627 -1.837 1.264
H18 0.513 0.135 0.731
H19 -2.423 0.340 0.737
H20 -2.113 2.713 0.572
H21 0.667 2.338 1.660
H22 0.020 3.805 0.900
H23 1.208 2.847 -2.514
H24 -0.322 3.461 -1.828
H25 1.193 4.247 -1.416
H26 0.502 -1.914 -2.741
H27 0.982 -0.772 -1.459
H28 1.215 -2.547 -1.236

Forces:
C1 -1.541 5.223 -1.254
C2 -0.635 -0.997 0.001
C3 1.280 -5.019 -1.922
N4 -0.326 5.434 0.909
C5 3.292 1.928 -0.468
C6 -0.288 -2.821 0.369
C7 5.207 3.101 3.441
C8 -6.076 4.706 -1.513
C9 0.313 0.754 -0.188
O10 4.347 -5.586 -0.051
S11 -1.871 -0.504 0.156
C12 1.805 -4.621 5.509
O13 0.531 0.573 -0.144
H14 4.091 -2.907 1.434
H15 -3.005 -1.474 -0.200
H16 -0.106 0.640 0.152
H17 -0.825 -0.558 0.570
H18 -0.035 0.716 -0.180
H19 -1.280 -0.494 0.006
H20 -1.811 0.743 -0.185
H21 -1.728 0.164 -1.287
H22 -1.027 -2.451 -0.816
H23 0.174 -0.928 -0.316
H24 -0.976 -1.116 0.137
H25 1.365 1.417 0.849
H26 -0.342 -0.758 -4.006
H27 0.778 1.940 0.435
H28 -1.313 2.895 -1.438

Work:
C1 0.076
C2 0.021
C3 0.270
N4 0.192
C5 0.180
C6 -0.032
C7 0.478
C8 0.339
C9 0.013
O10 0.120
S11 0.000
C12 0.698
O13 -0.006
H14 0.173
H15 0.194
H16 0.030
H17 -0.003
H18 0.054
H19 -0.033
H20 0.042
H21 0.010
H22 0.134
H23 0.022
H24 0.070
H25 0.183
H26 0.091
H27 -0.017
H28 0.084

Sum of the work: 3.384 eV. Energy above the relaxed shape: 3.593 eV

## COC(=O)[C@@H]1NC(=O)[C@H]1C(C)C

Positions:
C1 1.341 2.947 1.803
O2 1.198 1.859 0.769
C3 0.138 2.077 0.105
O4 -0.615 3.006 -0.112
C5 0.180 0.880 -0.952
N6 -1.107 1.062 -1.928
C7 -1.840 0.050 -1.172
O8 -3.086 -0.471 -1.556
C9 -0.507 -0.368 -0.232
C10 0.103 -1.550 -0.569
C11 -0.896 -3.033 -0.112
C12 1.265 -1.744 0.578
H13 2.312 2.638 2.344
H14 1.561 3.778 1.457
H15 0.685 2.870 2.610
H16 1.013 0.571 -1.293
H17 -1.254 1.884 -2.502
H18 -1.196 -0.185 0.723
H19 0.087 -1.928 -1.472
H20 -1.164 -2.933 0.710
H21 -0.619 -3.937 -0.341
H22 -1.863 -2.833 -0.829
H23 1.861 -2.663 0.411
H24 1.039 -1.505 1.540
H25 1.785 -0.856 0.414

Relaxed positions:
C1 1.424 2.902 1.816
O2 1.208 1.854 0.861
C3 0.170 2.057 0.040
O4 -0.541 3.028 0.068
C5 0.013 0.898 -0.908
N6 -1.096 1.030 -1.838
C7 -1.836 0.006 -1.296
O8 -2.934 -0.419 -1.537
C9 -0.709 -0.347 -0.306
C10 -0.031 -1.695 -0.478
C11 -1.006 -2.817 -0.138
C12 1.223 -1.776 0.383
H13 2.273 2.584 2.409
H14 1.638 3.836 1.305
H15 0.544 3.029 2.439
H16 0.971 0.671 -1.377
H17 -1.407 1.845 -2.340
H18 -1.021 -0.197 0.730
H19 0.255 -1.788 -1.531
H20 -1.288 -2.763 0.915
H21 -0.545 -3.788 -0.310
H22 -1.914 -2.747 -0.734
H23 1.734 -2.727 0.231
H24 0.959 -1.701 1.440
H25 1.923 -0.972 0.159

Forces:
C1 2.951 -9.319 3.679
O2 1.111 2.831 4.429
C3 -1.150 -1.376 -7.084
O4 0.884 -0.350 2.223
C5 -10.396 2.652 3.662
N6 2.337 -3.171 3.803
C7 -4.295 -1.523 -5.496
O8 7.341 3.107 3.015
C9 -7.115 5.462 -0.994
C10 0.278 -7.091 8.741
C11 -0.358 6.326 -14.264
C12 0.322 -0.738 -5.364
H13 -1.171 0.240 -0.962
H14 0.982 7.692 -3.728
H15 -1.906 0.088 0.454
H16 5.969 -1.328 -2.944
H17 -0.653 -0.276 0.303
H18 2.761 -0.576 -0.891
H19 1.532 -0.672 -4.969
H20 -4.138 1.663 13.457
H21 2.634 -4.544 -1.388
H22 2.029 -0.512 1.810
H23 -0.303 0.775 0.378
H24 -2.002 -0.532 2.849
H25 2.356 1.173 -0.720

Work:
C1 0.356
O2 0.202
C3 0.226
O4 0.229
C5 0.972
N6 0.235
C7 0.366
O8 0.667
C9 0.813
C10 0.893
C11 0.888
C12 0.528
H13 -0.015
H14 0.544
H15 0.103
H16 -0.068
H17 0.080
H18 0.242
H19 0.228
H20 1.777
H21 -0.263
H22 0.012
H23 -0.040
H24 -0.010
H25 0.186

Sum of the work: 9.153 eV. Energy above the relaxed shape: 9.706 eV

## C#CC/C(O)=C/C(=O)OC

Positions:
C1 3.686 0.857 -0.115
C2 2.719 1.059 -0.802
C3 1.545 1.304 -1.630
C4 0.269 0.716 -1.103
O5 -0.754 0.977 -1.915
C6 0.160 0.012 0.044
C7 -1.132 -0.505 0.444
O8 -2.170 -0.352 -0.191
O9 -1.097 -1.181 1.595
C10 -2.342 -1.750 2.095
H11 4.542 0.676 0.487
H12 1.387 2.378 -1.752
H13 1.702 0.904 -2.634
H14 -1.547 0.561 -1.504
H15 1.025 -0.168 0.658
H16 -3.073 -0.905 2.168
H17 -2.747 -2.403 1.280
H18 -2.155 -2.219 2.955

Relaxed positions:
C1 3.686 0.857 -0.115
C2 2.719 1.059 -0.802
C3 1.545 1.304 -1.630
C4 0.269 0.716 -1.103
O5 -0.754 0.977 -1.915
C6 0.160 0.012 0.044
C7 -1.132 -0.505 0.444
O8 -2.170 -0.352 -0.191
O9 -1.097 -1.181 1.595
C10 -2.358 -1.709 2.020
H11 4.542 0.676 0.487
H12 1.387 2.378 -1.752
H13 1.702 0.904 -2.634
H14 -1.547 0.561 -1.504
H15 1.025 -0.168 0.658
H16 -3.073 -0.905 2.168
H17 -2.747 -2.403 1.280
H18 -2.155 -2.219 2.955

Forces:
C1 0.004 -0.007 -0.004
C2 -0.006 0.005 0.009
C3 -0.001 0.014 -0.019
C4 -0.004 0.001 0.004
O5 -0.026 -0.002 -0.011
C6 0.030 -0.014 0.022
C7 -0.353 -0.221 0.252
O8 -0.044 0.010 -0.037
O9 0.143 -0.354 0.643
C10 -1.509 2.824 -5.372
H11 0.005 0.005 0.000
H12 0.008 -0.019 0.006
H13 0.001 0.003 0.008
H14 0.008 0.006 -0.001
H15 -0.001 -0.002 0.006
H16 0.556 -0.821 0.341
H17 0.339 0.259 0.993
H18 0.852 -1.688 3.159

Work:
C1 0.000
C2 0.000
C3 0.000
C4 0.000
O5 0.000
C6 0.000
C7 0.000
O8 0.000
O9 0.000
C10 0.271
H11 0.000
H12 0.000
H13 0.000
H14 0.000
H15 0.000
H16 0.000
H17 0.000
H18 0.000

Sum of the work: 0.271 eV. Energy above the relaxed shape: 0.255 eV